Calculated enthalpies of isomers (gas phase, 298.15 K)

**C15H17N3O (±0.8 kcal/mol)**

isomer: relative enthalpy (kcal/mol)
NC(=O)c1cc(CCCC2CC2)cc2cnncc12: 17.1
CC(C)(C)[C@@H](C(=O)c1ncccn1)c1cccnc1: 0.0

**C15H29ClSi (±0.3 kcal/mol)**

C[Si](C)(C)[C@@H]1CCCCC[C@@]2(Cl)CCCC[C@@H]12: 5.9
C[Si](C)(C)[C@@H]1CCCCC[C@]2(Cl)CCCC[C@H]12: 2.6
C[Si](C)(C)[C@@H]1CCCCC[C@@]2(Cl)CCCC[C@H]12: 2.2
C[Si](C)(C)[C@@H]1CCCCC[C@]2(Cl)CCCC[C@@H]12: 0.0

**C4H5F2NO2 (±0.19 kcal/mol)**

NC(=O)[C@@H]1O[C@@H]1C(F)F: 0.4
NC(=O)[C@@H]1O[C@H]1C(F)F: 0.0

**C10H16BrF3N2O (±0.3 kcal/mol)**

FC(F)(F)O[C@@]12CC[C@@H](Br)C[C@@H]1NCCCN2: 2.2
FC(F)(F)O[C@@]12CC[C@H](Br)C[C@@H]1NCCCN2: 2.2
FC(F)(F)O[C@@]12CC[C@@H](Br)C[C@H]1NCCCN2: 1.0
FC(F)(F)O[C@@]12CC[C@H](Br)C[C@H]1NCCCN2: 0.0

**C8H12B2O3 (±0.6 kcal/mol)**

COc1ccc(CBB(O)O)cc1: 25.6
COc1ccc(BCB(O)O)cc1: 0.0

**C9H9NO (±0.2 kcal/mol)**

N#CCC/C=C\c1ccco1: 1.0
N#CCC/C=C/c1ccco1: 0.0

**C10H12O3S2 (±0.2 kcal/mol)**

C=C(CO/C=C\S(C)(=O)=O)c1cccs1: 1.2
C=C(CO/C=C/S(C)(=O)=O)c1cccs1: 0.0

**C4H8N2O2 (±0.18 kcal/mol)**

C/N=N\COC(C)=O: 8.1
C/N=N/COC(C)=O: 0.0